Calculated geometry (isolated molecules, Å, at the energy minimum):

44
C14H20F3N3O2SSi
H -2.796 -1.777 -2.617
H -2.273 1.574 -2.786
H 4.140 -1.059 -3.503
O -1.087 2.278 -1.231
H 0.758 -3.709 1.159
H 0.073 4.187 1.764
H 0.579 0.626 -3.589
C 0.539 0.227 3.274
H -1.240 -2.500 -3.023
C -1.932 1.245 -1.803
C -0.728 -1.022 -0.147
F -2.596 3.101 0.184
H -1.885 -1.185 -4.012
H -1.741 -1.304 0.172
C -1.794 -1.562 -2.993
N 0.254 2.411 2.269
Si -0.911 -0.352 -1.896
H -0.948 -3.336 1.308
H 1.185 0.927 -1.958
C 0.039 -2.889 1.151
C 3.347 -0.327 -3.368
H 0.726 2.155 4.257
C 0.507 1.696 3.298
N 0.902 -0.280 4.462
C 0.334 -1.955 2.302
H 3.662 0.413 -2.636
C 0.748 0.167 -2.610
H -0.943 0.795 1.011
C 0.984 -1.604 4.580
F -2.423 3.976 -1.766
H 0.809 -3.542 3.679
H 0.659 0.561 0.408
F -0.830 4.224 -0.334
C 0.228 -0.572 2.154
S 1.893 -1.214 -2.784
H 1.004 -2.068 -0.442
O 0.304 3.766 2.597
H -2.810 1.103 -1.170
H 1.284 -1.978 5.550
N 0.049 -2.266 -0.161
H 3.140 0.156 -4.320
C 0.716 -2.473 3.536
C -0.194 0.024 0.836
C -1.730 3.363 -0.801

Structure: CSC[Si@](C)(COC(F)(F)F)[C@@H]1Cc2c(ccnc2/C=N/O)CN1

23
C7H10F3N3
H 0.283 -1.487 -2.585
N 0.598 -0.683 0.699
C 2.369 -0.776 2.465
N 1.415 1.021 -0.542
H -1.390 1.728 0.789
N 2.219 0.766 0.512
C 0.449 0.125 -0.393
H -1.476 -1.443 -2.748
H -2.113 -0.589 0.157
F 3.499 -0.090 2.701
H -3.130 1.668 0.532
H -2.078 2.353 -0.707
F 1.587 -0.651 3.531
H -0.582 0.795 -2.077
C 1.714 -0.245 1.229
H -0.737 -2.161 -1.311
C -2.026 0.190 -0.602
C -2.164 1.563 0.040
F 2.690 -2.058 2.340
C -0.651 -1.357 -2.041
H -2.835 0.032 -1.317
C -0.698 -0.001 -1.339
H 3.056 1.299 0.667

Structure: CC[C@H](C)c1n[nH]c(C(F)(F)F)n1

31
C9H9ClF8N2O2
H -1.016 -0.775 -2.100
F -1.320 -1.990 4.088
H -2.233 -1.869 -0.228
N -1.564 -2.607 -0.101
C -0.325 -1.230 3.676
F 0.458 3.926 -1.887
C 0.054 -0.803 -1.857
C -0.001 0.285 1.871
H -1.890 -3.466 0.309
F -0.145 -0.244 4.541
N 0.771 0.374 -2.326
F 1.322 0.161 2.072
H -0.813 1.770 -1.998
C 0.235 -0.938 -0.345
F 2.284 2.788 -1.981
C 0.995 2.779 -2.316
C -0.261 -2.300 0.142
H 0.728 0.424 -3.336
O -0.684 -0.770 2.434
C -0.284 0.325 0.361
C 0.242 1.593 -1.748
H 0.483 -1.681 -2.335
C 0.403 1.555 -0.235
Cl -2.061 0.536 0.176
H 1.306 -0.959 -0.146
O 0.521 -3.097 0.620
F 0.776 -1.954 3.634
H 1.466 1.494 0.001
F -0.367 1.437 2.452
F 0.929 2.780 -3.655
H -0.008 2.456 0.215

Structure: NC(=O)[C@H]1CN[C@H](C(F)(F)F)C[C@]1(Cl)C(F)(F)OC(F)(F)F

31
C9H9ClF8N2O2
O -1.298 0.433 1.153
C -0.486 -0.251 -1.612
N 0.795 -1.957 -0.474
H 2.562 2.668 -0.366
C 1.942 1.310 1.039
C 1.258 -1.028 0.550
F -0.967 -3.879 -1.379
H -1.467 0.046 -1.975
F -3.035 1.530 2.047
H -1.288 -1.621 -0.131
N 2.658 2.371 0.588
C -0.537 -1.614 -0.930
C -1.992 0.753 2.295
H 0.618 -0.998 1.432
H 2.114 0.319 -0.856
F -2.416 -0.393 2.793
F -0.265 -2.694 -3.033
C -1.005 -2.657 -1.926
F -2.269 -2.422 -2.295
O 1.799 1.064 2.220
F -1.228 1.349 3.185
F -0.538 2.518 0.875
H 0.797 -2.896 -0.099
F -2.072 1.784 -0.438
Cl 0.470 2.232 -1.822
C -0.973 1.422 0.243
H 0.182 -0.340 -2.467
C 0.088 0.855 -0.721
H 2.248 -1.342 0.875
H 2.917 3.060 1.273
C 1.390 0.377 -0.042

Structure: NC(=O)[C@H]1CN[C@H](C(F)(F)F)C[C@@]1(Cl)C(F)(F)OC(F)(F)F